Calculated bond strengths (isolated molecules, 298.15 K, from a machine-learned potential, ±2 kJ/mol)

c1nnc2nocc2n1:

bond: radicals formed | bond dissociation enthalpy (kJ/mol)
C-H: [c]1nnc2nocc2n1 + hydrogen atom, [H] | 467
C-H: [c]1onc2nncnc12 + hydrogen atom, [H] | 500

c1nnc2nscc2n1:

C-H: [c]1nnc2nscc2n1 + hydrogen atom, [H] | 464
C-H: [c]1snc2nncnc12 + hydrogen atom, [H] | 494

c1nnc2ocnc2n1:

C-H: [c]1nnc2ocnc2n1 + hydrogen atom, [H] | 467
C-H: [c]1nc2ncnnc2o1 + hydrogen atom, [H] | 495